**Geometry (calculated, isolated molecules, Å, at the energy minimum)**

COc1cc(O)ccc1C#Cc1cc(N)cc(N)c1, C15H14N2O2

33
COc1cc(O)ccc1C#Cc1cc(N)cc(N)c1 C15H14N2O2
C -0.261 2.133 -3.516
H 2.908 1.070 3.663
O 1.305 0.796 2.372
H 0.356 3.531 -4.850
C 1.063 -0.933 4.040
H -0.906 -2.970 1.424
C -0.561 0.370 -1.897
H -2.294 -0.256 -5.918
C -0.353 -2.405 2.161
C -0.009 1.603 -2.252
C 0.854 -0.414 2.770
C 0.559 -2.191 4.360
H 0.412 -3.507 5.728
H 1.062 3.659 -3.353
C -1.063 1.429 -4.414
H -1.273 1.851 -5.390
H 0.605 2.139 -1.543
H 1.607 -0.392 4.799
C 2.001 1.574 3.328
C 0.135 -1.150 1.805
O 0.803 -2.636 5.626
H -1.787 -1.285 -2.509
C -1.612 0.198 -4.061
H -2.512 -1.462 -4.797
C -0.149 -2.936 3.429
C -0.306 -0.170 -0.600
C -0.093 -0.616 0.506
C -1.360 -0.335 -2.799
N 0.235 3.392 -3.861
H 1.368 1.796 4.189
H 2.264 2.497 2.823
H -0.537 -3.912 3.686
N -2.461 -0.468 -4.948

Rotational constants (GHz): 0.839, 0.143, 0.122

COc1cc(OC(=O)c2cncc([Si](C)(C)C)n2)cnn1, C13H16N4O3Si

37
COc1cc(OC(=O)c2cncc([Si](C)(C)C)n2)cnn1 C13H16N4O3Si
H -3.105 2.290 0.033
C 2.700 4.167 2.424
H -2.524 -1.718 -2.493
C -0.392 3.569 1.263
C -1.208 1.287 0.213
H 2.089 4.364 3.306
N -1.346 -4.791 -1.750
H -1.975 -5.873 -4.014
H -3.303 -6.072 -2.862
H 4.403 2.133 0.416
C -1.940 -2.456 -1.973
C -2.076 2.370 0.354
H 3.056 1.245 -0.304
Si 2.310 2.505 1.672
H 2.180 0.189 2.487
H -0.057 4.505 1.692
N -1.670 3.522 0.882
O -2.840 -4.105 -3.346
C 3.345 2.190 0.158
O -0.802 -0.941 -0.426
H 3.567 1.022 3.199
N -0.515 -4.494 -0.736
C -2.942 -5.486 -3.704
C 0.497 2.494 1.135
C -2.015 -3.816 -2.332
H 2.541 4.979 1.713
H -3.650 -5.512 -4.524
H 0.288 -3.056 0.477
H 3.746 4.203 2.734
H 3.220 2.981 -0.583
C -1.098 -2.185 -0.934
C 2.520 1.134 2.913
C -0.393 -3.246 -0.341
N 0.065 1.337 0.597
C -1.744 0.031 -0.390
H 1.942 1.324 3.818
O -2.874 -0.089 -0.776

Rotational constants (GHz): 0.618, 0.118, 0.104